Calculated enthalpies of homolysis (gas phase, 298.15 K, ±0.5 kcal/mol):

O=C=NCOc1ccccc1

bond: radicals formed | enthalpy of homolysis (kcal/mol)
C-O: [CH2]N=C=O + phenoxy radical, [O]c1ccccc1 | 62.3
C-N: [N]=C=O + [CH2]Oc1ccccc1 | 91.0
C-H: O=C=N[CH]Oc1ccccc1 + hydrogen atom, [H] | 92.7
C-O: [O]CN=C=O + phenyl radical, [c]1ccccc1 | 100.5
C-H: O=C=NCOc1c[c]ccc1 + hydrogen atom, [H] | 112.7
C-H: O=C=NCOc1[c]cccc1 + hydrogen atom, [H] | 112.9
C-H: O=C=NCOc1cc[c]cc1 + hydrogen atom, [H] | 113.8

O=C=NCS

C-S: [CH2]N=C=O + sulfanyl radical, [SH] | 67.4
C-N: [N]=C=O + [CH2]S | 84.0
S-H: O=C=NC[S] + hydrogen atom, [H] | 87.3
C-H: O=C=N[CH]S + hydrogen atom, [H] | 89.9

O=C=NC[N+](=O)[O-]

C-N: [CH2]N=C=O + O=[N+][O-] | 53.1
C-H: O=C=N[CH][N+](=O)[O-] + hydrogen atom, [H] | 87.5
C-N: [N]=C=O + [CH2][N+](=O)[O-] | 89.8

O=C=NC[SiH3]

C-Si: [CH2]N=C=O + [SiH3] | 76.4
C-N: [N]=C=O + [CH2][SiH3] | 85.2
C-H: O=C=N[CH][SiH3] + hydrogen atom, [H] | 89.6
Si-H: O=C=NC[SiH2] + hydrogen atom, [H] | 93.0

O=C=NCc1ccc(C(F)(F)F)cc1

C-N: [N]=C=O + [CH2]c1ccc(C(F)(F)F)cc1 | 77.8
C-H: O=C=N[CH]c1ccc(C(F)(F)F)cc1 + hydrogen atom, [H] | 81.1
C-C: [CH2]N=C=O + FC(F)(F)c1cc[c]cc1 | 95.7
C-C: O=C=NCc1cc[c]cc1 + F[C](F)F | 110.2
C-H: O=C=NCc1[c]cc(C(F)(F)F)cc1 + hydrogen atom, [H] | 113.6
C-H: O=C=NCc1c[c]c(C(F)(F)F)cc1 + hydrogen atom, [H] | 114.3
C-F: O=C=NCc1ccc([C](F)F)cc1 + fluorine atom, [F] | 118.7

O=C=NCc1ccc(Cl)cc1

C-N: [N]=C=O + [CH2]c1ccc(Cl)cc1 | 78.0
C-H: O=C=N[CH]c1ccc(Cl)cc1 + hydrogen atom, [H] | 81.3
C-C: [CH2]N=C=O + Clc1cc[c]cc1 | 96.3
C-Cl: O=C=NCc1cc[c]cc1 + chlorine atom, [Cl] | 96.9
C-H: O=C=NCc1[c]cc(Cl)cc1 + hydrogen atom, [H] | 113.2
C-H: O=C=NCc1c[c]c(Cl)cc1 + hydrogen atom, [H] | 114.7

O=C=NCc1ccc(F)cc1

C-N: [N]=C=O + [CH2]c1ccc(F)cc1 | 78.5
C-H: O=C=N[CH]c1ccc(F)cc1 + hydrogen atom, [H] | 81.8
C-C: [CH2]N=C=O + Fc1cc[c]cc1 | 96.5
C-H: O=C=NCc1[c]cc(F)cc1 + hydrogen atom, [H] | 113.3
C-H: O=C=NCc1c[c]c(F)cc1 + hydrogen atom, [H] | 115.4
C-F: O=C=NCc1cc[c]cc1 + fluorine atom, [F] | 126.5

O=C=NCc1ccccc1

C-N: [N]=C=O + benzyl radical, [CH2]c1ccccc1 | 78.7
C-H: O=C=N[CH]c1ccccc1 + hydrogen atom, [H] | 81.9
C-C: [CH2]N=C=O + phenyl radical, [c]1ccccc1 | 96.0
C-H: O=C=NCc1c[c]ccc1 + hydrogen atom, [H] | 112.9
C-H: O=C=NCc1[c]cccc1 + hydrogen atom, [H] | 113.0
C-H: O=C=NCc1cc[c]cc1 + hydrogen atom, [H] | 113.0